Geometry, computed (gas phase, Å, at the energy minimum)

**CS[C@H]1[C@H](CN)S[C@@](C=O)(NO)[C@@](C)(F)[C@@H]1Cl, C9H16ClFN2O2S2**

Rotational constants (GHz): 0.461, 0.325, 0.262

33
CS[C@H]1[C@H](CN)S[C@@](C=O)(NO)[C@@](C)(F)[C@@H]1Cl
N -0.0069 2.1749 -0.4190
H -0.0120 -2.0094 0.1280
C -1.6290 0.3396 0.1135
S 1.1858 -2.0270 -1.8738
C 1.3561 -0.3720 0.2916
H 2.8863 -1.8451 0.2479
H -0.6214 0.3241 -1.7532
H -1.4337 -1.1525 1.6797
C -1.4350 2.3685 1.6034
H 2.2993 -2.9868 2.1280
C 2.3605 -1.2762 1.0117
Cl -2.0340 -1.5251 -1.8085
H -1.9426 1.9051 2.4610
H 1.6934 0.2082 -2.6748
H -2.7470 0.0055 1.9243
S 0.6500 0.6866 1.6096
C 0.3255 -1.1890 -0.5057
H -2.9063 -1.2462 0.6973
C -0.6844 1.4442 0.6494
H 0.5750 2.8792 0.0271
C -2.2038 -0.5724 1.1807
F -2.7179 1.0025 -0.4516
C 1.2908 -0.7093 -3.0995
C -0.8970 -0.4084 -1.0020
H 1.4298 -1.7731 2.7743
H 0.3213 -0.5181 -3.5541
H 1.9733 -1.0704 -3.8652
O -1.4547 3.5636 1.4349
H -1.3949 3.4750 -0.7135
O -0.9032 2.8638 -1.2790
H 1.8942 0.2942 -0.3800
H 3.0949 -0.6380 1.5148
N 1.6877 -2.2158 1.9030

**CS[C@H]1[C@H](Cl)[C@](C)(F)[C@](C=O)(NO)S[C@H]1CN, C9H16ClFN2O2S2**

Rotational constants (GHz): 0.465, 0.330, 0.246

33
CS[C@H]1[C@H](Cl)[C@](C)(F)[C@](C=O)(NO)S[C@H]1CN
C 0.6223 -1.3506 0.9487
C 0.5433 1.1148 -0.5379
H 3.0409 -1.4040 1.8711
H 0.0914 -0.3179 -2.0977
C 0.7515 -2.3161 -0.2199
H 1.0521 2.0794 -0.5006
Cl -3.2217 0.1644 0.8077
H -0.6934 1.7088 1.1074
H -0.0800 1.3686 -2.5505
H 1.9017 0.5891 -3.5171
H -1.0348 -2.9584 2.1842
C -1.5243 -0.0883 0.2929
H -1.9044 -2.7468 0.6530
O -0.0725 -2.4455 -1.0935
F -0.7555 -0.2908 2.5217
H -0.4026 4.0888 -0.0477
H 1.1165 -1.3704 2.9122
C -0.7970 3.7884 -1.0172
H 1.6947 -2.8793 -0.2163
O 2.5909 -2.2580 1.9368
N 1.2076 -1.9953 2.1175
C -1.6313 -2.2708 1.5917
S 1.6423 0.1196 0.5163
H 0.0203 3.5953 -1.7098
S -1.9076 2.3808 -0.8429
H -2.5350 -2.0119 2.1328
H -1.4055 4.5991 -1.4107
N 1.9044 0.7568 -2.5205
C -0.8299 1.2645 0.1201
H 2.4852 0.0409 -2.1021
H -1.5770 -0.6211 -0.6532
C -0.8388 -1.0040 1.3198
C 0.5459 0.6698 -1.9962

**CCO[C@](N)(B(O)O)c1nc[nH]c1NCC(=O)Nc1cnc(Cl)[nH]1, C11H17BClN7O4**

Rotational constants (GHz): 0.267, 0.226, 0.145

41
CCO[C@](N)(B(O)O)c1nc[nH]c1NCC(=O)Nc1cnc(Cl)[nH]1
C 0.1948 0.4329 -2.6622
H -0.2838 -3.7906 -0.6360
H 0.4452 2.3176 2.6336
C -0.9007 -1.2114 1.0689
H -2.1519 1.7786 1.3092
O 0.4832 0.6511 1.3903
C 1.5482 -1.9669 -1.5953
H -2.8567 -0.8389 2.8942
H 2.3109 2.1402 0.2099
C 0.3273 -2.0268 -2.5048
N -0.3383 -0.8586 -2.7561
H 2.2990 3.4307 1.4104
C 0.6727 2.0493 1.5967
C 1.1268 1.0713 -3.4328
H 1.6989 0.6618 -4.2473
C 0.3802 2.5197 -2.0841
C 2.1066 2.3705 1.2554
N 1.2273 -1.5385 -0.2404
Cl 0.0438 3.9955 -1.2971
N 1.2425 2.3880 -3.0556
B -1.2094 0.0958 3.1879
N -2.0238 -1.9889 1.2956
C -1.8147 -3.1084 0.6527
O -2.4272 -0.3299 3.5940
H 1.9612 -2.9747 -1.5935
H -2.5997 0.3915 0.5997
C -0.8507 0.1815 1.6123
N -0.6003 -3.1086 0.0340
O -0.1053 -3.0929 -2.9051
H 2.7907 1.7968 1.8786
H -0.9065 1.2390 -0.9697
O -0.2938 0.4116 4.1393
N -0.2887 1.3829 -1.7804
H -1.1645 -0.9867 -3.3219
C -0.0155 -1.8865 0.2697
H 1.4030 -0.5631 -0.0510
H 2.3012 -1.2901 -1.9924
H -2.4901 -3.9430 0.5962
H 0.5590 0.6058 3.7470
N -1.7968 0.9800 0.7941
H -0.0039 2.6126 0.9562

**CC(=O)C/C=C/C=C/C=C/C(N)=O, C10H13NO2**

Rotational constants (GHz): 3.706, 0.166, 0.163

26
CC(=O)C/C=C/C=C/C=C/C(N)=O
H 2.6497 -1.7882 0.5129
H 1.1063 -4.0269 -0.8791
H -1.3457 3.7487 -1.1014
H 1.4689 0.3635 0.5031
N 3.0479 -5.6374 -0.2922
H 0.2967 2.5207 0.5192
C -3.5290 4.4250 0.6121
C 1.9046 -3.5318 -0.3383
C -1.6573 2.9811 -0.3826
H -0.1199 -1.8333 -0.9217
C 0.6442 -0.0784 -0.0464
H -4.3133 3.6707 0.5345
C -2.2041 3.7384 0.8168
H 3.7862 -6.2327 0.0345
H -1.2883 0.3413 -0.9329
C -0.5172 2.0825 -0.0457
C 0.7028 -1.3848 -0.3742
H 2.2009 -6.0547 -0.6258
H -3.7407 5.0803 1.4509
C 1.8203 -2.2284 -0.0296
O 4.0582 -3.8381 0.6285
O -1.6044 3.7951 1.8654
C 3.0968 -4.3193 0.0571
H -3.5301 4.9897 -0.3199
H -2.4687 2.4309 -0.8631
C -0.4650 0.7862 -0.3821

**CC(=O)C/C=C/C=C\C=C\C(N)=O, C10H13NO2**

Rotational constants (GHz): 1.825, 0.224, 0.208

26
CC(=O)C/C=C/C=C\C=C\C(N)=O
C 0.3375 -0.4635 4.1103
H 1.6928 -2.1633 -0.2314
C -1.1495 -0.3609 3.9035
O 0.8277 -1.1090 5.0088
H 0.9192 -1.8182 -2.4468
C 1.2130 0.2615 3.0964
C 0.9432 -0.3598 0.6785
H -0.3101 0.8740 -1.4601
N -1.5815 1.5247 -5.1190
H -1.3998 -0.5812 2.8659
H 1.9663 -1.5439 2.0781
C 1.4185 -0.6232 1.9053
H -1.2682 0.8422 -5.7806
H -2.0641 2.3416 -5.4439
C 1.1392 -1.2557 -0.4425
C -0.4664 0.2507 -3.4241
H 0.7394 1.1941 2.7879
H -1.4686 0.6632 4.1029
O -1.5459 2.3314 -3.0097
H 2.1639 0.4772 3.5820
H -1.6681 -1.0411 4.5712
H -0.2472 -0.4924 -4.1822
C -1.2353 1.4616 -3.8039
H 0.3977 0.5624 0.5168
C 0.6987 -1.0600 -1.7050
C -0.0524 0.0875 -2.1583

**N#Cc1ccc(/C=C\C=N/Br)cc1, C10H7BrN2**

Rotational constants (GHz): 2.278, 0.178, 0.168

20
N#Cc1ccc(/C=C\C=N/Br)cc1
C -0.9475 0.5322 -1.4869
C -1.1923 -0.5642 -2.2276
C 0.3487 -0.2988 1.9649
H -1.3108 1.4810 -1.8643
N 2.4933 0.9802 4.4242
C -0.3518 -0.3918 0.7716
H -1.7829 -0.4688 -3.1278
H 1.9458 2.6482 1.4216
C -0.2234 0.5956 -0.2111
H 0.2435 -1.0605 2.7233
C 0.5959 1.7008 0.0471
H -1.0278 -1.2203 0.6157
H 0.1969 -1.9445 -1.2601
C 1.3050 1.7998 1.2321
H 0.6851 2.4808 -0.6966
C 1.9088 0.8960 3.4281
C -0.6487 -1.8826 -1.9425
Br -2.4536 -3.0462 -3.5924
C 1.1850 0.7944 2.1941
N -0.9691 -3.0313 -2.4135